**Computed heats of reaction (isolated molecules, 298.15 K, machine-learned potential, ±0.7 kcal/mol)**

{"reaction": "CS(=O)C[SiH2]CN + ClCl ⇌ CS(=O)C(Cl)[SiH2]CN + Cl", "type": "chlorination of a saturated carbon", "delta_h_kcal_per_mol": -25.6, "delta_g_kcal_per_mol": -24.6}
{"reaction": "O=C(Cc1ccncc1)NO + O ⇌ NO + O=C(O)Cc1ccncc1", "type": "hydrolysis of the C(=O)-N bond", "delta_h_kcal_per_mol": 3.8, "delta_g_kcal_per_mol": 2.4}
{"reaction": "CC(=O)OC1CCCCC1=O + C#N ⇌ CC(=O)OC1CCCCC1(O)C#N", "type": "addition of hydrogen cyanide to the carbonyl group", "delta_h_kcal_per_mol": -14.2, "delta_g_kcal_per_mol": -2.8}
{"reaction": "C#CC(=C)COC=CC(F)(F)F + BrBr ⇌ C#CC(=C)COC(Br)C(Br)C(F)(F)F", "type": "addition of bromine to the C=C bond", "delta_h_kcal_per_mol": -20.9, "delta_g_kcal_per_mol": -9.0}